Computed acidities (isolated molecules, 298.15 K, machine-learned potential, ±2 kJ/mol)

CC(=O)Nc1coc(C(C)=O)n1:

ion formed	atom	deprotonation enthalpy (kJ/mol)
CC(=O)[N-]c1coc(C(C)=O)n1	N	1424
[CH2-]C(=O)c1nc(NC(C)=O)co1	C	1491
[CH2-]C(=O)Nc1coc(C(C)=O)n1	C	1513

O=[N+]([O-])C1CCCC1C1CC1:

ion formed	atom	deprotonation enthalpy (kJ/mol)
O=[N+]([O-])[C-]1CCCC1C1CC1	C	1478

C#CC(CO)OP(=O)(O)O:

ion formed	atom	deprotonation enthalpy (kJ/mol)
C#CC(CO)OP(=O)([O-])O	O	1333
[C-]#CC(CO)OP(=O)(O)O	C	1467